Electron affinities of radicals (computed, gas phase, 298.15 K, machine-learned potential, ±1.9 kJ/mol)

| radical | anion | electron affinity (kJ/mol) |
| --- | --- | --- |
| O=C[C]1CC(Br)CO1 | O=C[C-]1CC(Br)CO1 | 145.6 |
| O=C[C]1CC(Cc2ccccc2)CO1 | O=C[C-]1CC(Cc2ccccc2)CO1 | 126.9 |
| O=C[C]1CC(Cl)CO1 | O=C[C-]1CC(Cl)CO1 | 140.8 |
| O=C[C]1CC(O)CO1 | O=C[C-]1CC(O)CO1 | 136.9 |
| [O]C1COC(C=O)C1 | O=CC1CC([O-])CO1 | 256.0 |
| O=C[C]1COC(Br)C1 | O=C[C-]1COC(Br)C1 | 211.3 |
| O=C[C]1COC(C=O)C1 | O=C[C-]1COC(C=O)C1 | 209.5 |
| O=C[C]1CC(C=O)CO1 | O=C[C-]1CC(C=O)CO1 | 149.1 |
| O=C[C]1COC(CO)C1 | O=C[C-]1COC(CO)C1 | 193.8 |
| [O]CC1CC(C=O)CO1 | O=CC1COC(C[O-])C1 | 226.7 |
| O=C[C]1COC(Cc2ccccc2)C1 | O=C[C-]1COC(Cc2ccccc2)C1 | 195.0 |
| O=C[C]1COC(O)C1 | O=C[C-]1COC(O)C1 | 195.9 |
| [O]C1CC(C=O)CO1 | O=CC1COC([O-])C1 | 264.6 |
| O=C[C]1COC(S)C1 | O=C[C-]1COC(S)C1 | 202.8 |
| O=CC1COC([S])C1 | O=CC1COC([S-])C1 | 248.7 |
| O=C[C]1COC(c2ccccc2)C1 | O=C[C-]1COC(c2ccccc2)C1 | 191.0 |